Deprotonation enthalpies of O=C1NC(F)C1c1ccc([N+](=O)[O-])cc1, calculated (gas phase, 298.15 K, ±0.6 kcal/mol):

ion formed: atom | deprotonation enthalpy (kcal/mol)
O=C1NC(F)[C-]1c1ccc([N+](=O)[O-])cc1: C | 331.8
O=C1[N-]C(F)C1c1ccc([N+](=O)[O-])cc1: N | 336.7